Computed vibrations (gas phase, harmonic)

Cc1ccc([C@H]2C(=O)NC(=O)[C@@H]2C(N)=O)cc1, C12H12N2O3

Vibrational wavenumbers, cm⁻¹: 18, 31, 39, 53, 69, 124, 138, 154, 201, 240, 273, 333, 360, 390, 401, 411, 469, 479, 497, 550, 580, 604, 632, 644, 651, 661, 668, 695, 730, 755, 800, 828, 857, 875, 918, 946, 967, 985, 992, 1011, 1043, 1065, 1106, 1136, 1148, 1191, 1207, 1212, 1220, 1237, 1246, 1294, 1314, 1338, 1357, 1368, 1382, 1384, 1418, 1447, 1497, 1502, 1558, 1623, 1634, 1666, 1767, 1792, 1842, 3039, 3056, 3065, 3106, 3128, 3171, 3172, 3187, 3190, 3548, 3618, 3700
Zero-point energy: 598.1 kJ/mol
Entropy at 298.15 K (vibrations below 60 cm^-1 counted as 60): 522.3 J/(mol K)
Rotational constants (GHz): 0.805, 0.308, 0.253

CC(=O)C/C(C)=C\c1ccccc1, C12H14O

Vibrational wavenumbers, cm⁻¹: 29, 43, 58, 100, 106, 135, 153, 195, 254, 309, 347, 394, 414, 450, 461, 472, 514, 623, 629, 637, 714, 760, 807, 839, 857, 867, 875, 890, 944, 982, 994, 1007, 1016, 1018, 1050, 1066, 1076, 1098, 1172, 1188, 1190, 1200, 1230, 1277, 1316, 1343, 1357, 1387, 1398, 1416, 1456, 1474, 1478, 1486, 1489, 1501, 1531, 1622, 1650, 1716, 1775, 3019, 3025, 3043, 3071, 3087, 3114, 3127, 3141, 3163, 3174, 3180, 3189, 3196, 3207
Zero-point energy: 595.6 kJ/mol
Entropy at 298.15 K (vibrations below 60 cm^-1 counted as 60): 476.3 J/(mol K)
Rotational constants (GHz): 1.333, 0.501, 0.401

C=CC/C=C\C(=O)C[N+](=O)[O-], C7H9NO3

Vibrational wavenumbers, cm⁻¹: 15, 26, 41, 53, 73, 141, 174, 230, 330, 368, 420, 435, 464, 582, 604, 662, 712, 745, 800, 845, 904, 943, 958, 965, 996, 1011, 1023, 1061, 1142, 1167, 1223, 1242, 1282, 1311, 1322, 1327, 1409, 1451, 1457, 1460, 1482, 1611, 1667, 1694, 1748, 3038, 3109, 3125, 3143, 3149, 3155, 3182, 3190, 3238
Zero-point energy: 406.2 kJ/mol
Entropy at 298.15 K (vibrations below 60 cm^-1 counted as 60): 456.4 J/(mol K)
Rotational constants (GHz): 2.281, 0.489, 0.452